Computed conformers (isolated molecules, atoms numbered as in the SMILES, hydrogens last, ±0.1 kcal/mol)

CC[C@H]1C[C@@H](SC[C@]2(NN)SCNCC[C@@]2(C)CO)CCS1:

conformer	shape	ΔE (kcal/mol)
1	C1-C2-C3-C4 -56°; C4-C5-S6-C7 84°; C5-S6-C7-C8 -77°; S6-C7-C8-N9 93°; C7-C8-N9-N10 -165°; C2 on C3 equatorial; S6 on C5 equatorial; hydrogen bond N13-H···O19 2.23 Å	0.00
2	C1-C2-C3-C4 174°; C4-C5-S6-C7 -160°; C5-S6-C7-C8 -139°; S6-C7-C8-N9 -179°; C7-C8-N9-N10 -150°; C2 on C3 equatorial; S6 on C5 equatorial; hydrogen bond N10-H···O19 2.15 Å	0.10
3	C1-C2-C3-C4 66°; C4-C5-S6-C7 -76°; C5-S6-C7-C8 -103°; S6-C7-C8-N9 162°; C7-C8-N9-N10 57°; C2 on C3 equatorial; S6 on C5 equatorial; hydrogen bond N9-H···O19 2.29 Å; hydrogen bond N10-H···O19 2.22 Å	0.44
4	C1-C2-C3-C4 175°; C4-C5-S6-C7 61°; C5-S6-C7-C8 135°; S6-C7-C8-N9 42°; C7-C8-N9-N10 -86°; C2 on C3 equatorial; S6 on C5 equatorial	1.32
5	C1-C2-C3-C4 170°; C4-C5-S6-C7 -175°; C5-S6-C7-C8 84°; S6-C7-C8-N9 -62°; C7-C8-N9-N10 -63°; hydrogen bond N9-H···O19 2.12 Å	1.86

CS(=O)(=O)[C@H](O)C(=O)OCC#N:

conformer	shape	ΔE (kcal/mol)
1	C1-S2-C5-O6 -44°; S2-C5-O6-H17 -100°; S2-C5-C7-O8 110°; C5-C7-O9-C10 175°; C7-O9-C10-C11 78°; hydrogen bond O6-H···O8 2.09 Å	0.00
2	C1-S2-C5-O6 -48°; S2-C5-O6-H17 -95°; S2-C5-C7-O8 106°; C5-C7-O9-C10 175°; C7-O9-C10-C11 174°; hydrogen bond O6-H···O8 2.12 Å	0.78
3	C1-S2-C5-O6 -46°; S2-C5-O6-H17 -98°; S2-C5-C7-O8 111°; C5-C7-O9-C10 178°; C7-O9-C10-C11 -76°; hydrogen bond O6-H···O8 2.10 Å	1.37
4	C1-S2-C5-O6 54°; S2-C5-O6-H17 -104°; S2-C5-C7-O8 100°; C5-C7-O9-C10 172°; C7-O9-C10-C11 -68°; hydrogen bond O6-H···O8 2.11 Å	1.66

COC(=O)N1CN[C@]2(CCO)[C@H](/N=C/c3ccco3)CCC[C@]12Cl:

conformer	shape	ΔE (kcal/mol)
1	C1-O2-C3-O4 -3°; O2-C3-N5-C6 175°; N7-C8-C9-C10 -50°; C8-C9-C10-O11 71°; C9-C10-O11-H35 -56°; hydrogen bond N7-H···N13 2.15 Å; hydrogen bond O11-H···N7 2.00 Å	0.00
2	C1-O2-C3-O4 1°; O2-C3-N5-C6 -17°; N7-C8-C9-C10 -52°; C8-C9-C10-O11 63°; C9-C10-O11-H35 -55°; N7 on C8 axial; C9 on C8 equatorial; N13 on C12 equatorial; Cl24 on C23 axial; N5 on C23 equatorial; hydrogen bond O11-H···N7 2.01 Å	3.08
3	C1-O2-C3-O4 0°; O2-C3-N5-C6 -7°; N7-C8-C9-C10 -46°; C8-C9-C10-O11 -176°; C9-C10-O11-H35 58°	3.65
4	C1-O2-C3-O4 -1°; O2-C3-N5-C6 -3°; N7-C8-C9-C10 -65°; C8-C9-C10-O11 39°; C9-C10-O11-H35 -83°; hydrogen bond N7-H···O11 2.04 Å; hydrogen bond O11-H···N13 2.03 Å	3.94
5	C1-O2-C3-O4 -2°; O2-C3-N5-C6 -168°; N7-C8-C9-C10 28°; C8-C9-C10-O11 170°; C9-C10-O11-H35 -69°; hydrogen bond N7-H···N13 2.17 Å	4.26

COC(=O)N1CN[C@]2(CCO)[C@H](/N=C/c3ccco3)CCC[C@@]12Cl:

conformer	shape	ΔE (kcal/mol)
1	C1-O2-C3-O4 2°; O2-C3-N5-C6 169°; N7-C8-C9-C10 -54°; C8-C9-C10-O11 70°; C9-C10-O11-H35 -55°; hydrogen bond O11-H···N7 1.98 Å	0.00
2	C1-O2-C3-O4 1°; O2-C3-N5-C6 169°; N7-C8-C9-C10 -54°; C8-C9-C10-O11 70°; C9-C10-O11-H35 -54°; hydrogen bond O11-H···N7 1.97 Å	0.61
3	C1-O2-C3-O4 2°; O2-C3-N5-C6 170°; N7-C8-C9-C10 -36°; C8-C9-C10-O11 -47°; C9-C10-O11-H35 73°; hydrogen bond O11-H···N7 2.24 Å	1.01
4	C1-O2-C3-O4 1°; O2-C3-N5-C6 -13°; N7-C8-C9-C10 -45°; C8-C9-C10-O11 -169°; C9-C10-O11-H35 -67°; N7 on C8 equatorial; C9 on C8 axial; N13 on C12 axial; Cl24 on C23 axial; N5 on C23 equatorial	2.75
5	C1-O2-C3-O4 3°; O2-C3-N5-C6 169°; N7-C8-C9-C10 -62°; C8-C9-C10-O11 -87°; C9-C10-O11-H35 -72°; N7 on C8 equatorial; C9 on C8 axial; N13 on C12 axial; Cl24 on C23 axial; N5 on C23 equatorial	3.81

COC(=O)N1CN[C@]2(CCO)[C@H](/N=C\c3ccco3)CCC[C@]12Cl:

conformer	shape	ΔE (kcal/mol)
1	C1-O2-C3-O4 -1°; O2-C3-N5-C6 -168°; N7-C8-C9-C10 173°; C8-C9-C10-O11 67°; C9-C10-O11-H35 63°; hydrogen bond N7-H···N13 2.12 Å	0.00
2	C1-O2-C3-O4 0°; O2-C3-N5-C6 -7°; N7-C8-C9-C10 -50°; C8-C9-C10-O11 -79°; C9-C10-O11-H35 178°; hydrogen bond N7-H···N13 2.11 Å	0.27
3	C1-O2-C3-O4 -3°; O2-C3-N5-C6 167°; N7-C8-C9-C10 -33°; C8-C9-C10-O11 -71°; C9-C10-O11-H35 52°; N7 on C8 axial; C9 on C8 equatorial; N13 on C12 equatorial; Cl24 on C23 axial; N5 on C23 equatorial; hydrogen bond O11-H···N13 1.92 Å	0.28
4	C1-O2-C3-O4 -2°; O2-C3-N5-C6 167°; N7-C8-C9-C10 -52°; C8-C9-C10-O11 69°; C9-C10-O11-H35 178°; N7 on C8 axial; C9 on C8 equatorial; N13 on C12 equatorial; Cl24 on C23 axial; N5 on C23 equatorial; hydrogen bond N7-H···O11 2.25 Å	1.09
5	C1-O2-C3-O4 -2°; O2-C3-N5-C6 175°; N7-C8-C9-C10 -160°; C8-C9-C10-O11 173°; C9-C10-O11-H35 67°; hydrogen bond N7-H···N13 2.10 Å	3.17

CP(C)COc1ccc(C(=O)O[C@H]2CCCCN2)cc1P(C)C:

conformer	shape	ΔE (kcal/mol)
1	C1-P2-C4-O5 49°; P2-C4-O5-C6 166°; C4-O5-C6-C7 11°; C8-C9-C10-O11 -1°; C9-C10-O12-C13 180°; O12 on C13 equatorial	0.00
2	C1-P2-C4-O5 -48°; P2-C4-O5-C6 -166°; C4-O5-C6-C7 -9°; C8-C9-C10-O11 -178°; C9-C10-O12-C13 180°; O12 on C13 equatorial; hydrogen bond N18-H···O11 2.19 Å	1.32
3	C1-P2-C4-O5 49°; P2-C4-O5-C6 -103°; C4-O5-C6-C7 12°; C8-C9-C10-O11 177°; C9-C10-O12-C13 -179°; O12 on C13 equatorial; hydrogen bond N18-H···O11 2.30 Å	2.17
4	C1-P2-C4-O5 170°; P2-C4-O5-C6 82°; C4-O5-C6-C7 -7°; C8-C9-C10-O11 -176°; C9-C10-O12-C13 180°; O12 on C13 equatorial	2.50
5	C1-P2-C4-O5 49°; P2-C4-O5-C6 -93°; C4-O5-C6-C7 -21°; C8-C9-C10-O11 2°; C9-C10-O12-C13 176°; O12 on C13 equatorial	2.51